**Geometry of C=CCNC(=S)NOC(F)(F)F, C5H7F3N2OS, calculated (isolated molecules, Å, at the energy minimum)**

19
C=CCNC(=S)NOC(F)(F)F
S -1.2472 -0.5506 2.4539
C 1.5616 0.2256 1.2930
F -3.0718 0.5311 -2.2717
O -1.6693 1.4650 -0.8045
H 0.3987 0.9724 -0.3152
C 2.2238 -1.0348 0.8172
N 0.3375 0.5363 0.5893
H 3.1767 -1.2518 1.2856
H -2.7771 0.6304 0.6206
H 2.2409 1.0708 1.1758
F -1.6145 1.9934 -2.8858
F -0.9943 0.0019 -2.3506
H 1.3164 0.1411 2.3519
C 1.7257 -1.8654 -0.0939
H 2.2595 -2.7599 -0.3768
H 0.7716 -1.6824 -0.5691
N -1.9220 0.4105 0.1264
C -1.8460 0.9828 -2.0713
C -0.8703 0.1837 1.0252

Rotational constants (GHz): 1.204, 0.496, 0.407